Distorted molecules, calculated positions (Å), relaxed positions (Å), forces (eV/Å, ±0.009) and work on the way back, half of force times distance (eV). Atoms in the order of the SMILES, hydrogens last

OCc1cccc(F)c1:

atom x y z x0 y0 z0 Fx Fy Fz work
O1 1.448 -2.059 1.491 1.424 -1.957 1.551 -0.347 3.205 3.512 0.273
C2 1.679 -1.150 0.453 1.675 -1.142 0.418 3.802 -0.712 -3.558 0.052
C3 0.615 -0.291 -0.027 0.488 -0.302 0.028 -5.807 -3.126 0.825 0.409
C4 -0.790 -0.877 -0.154 -0.772 -0.888 -0.108 3.352 4.213 -0.007 0.007
C5 -1.889 -0.019 -0.431 -1.867 -0.119 -0.477 -0.564 -5.587 0.429 0.263
C6 -1.723 1.268 -0.614 -1.726 1.246 -0.717 3.255 3.127 -1.132 0.019
C7 -0.311 1.760 -0.595 -0.473 1.805 -0.572 -7.097 1.073 -0.243 0.596
F8 -0.336 3.108 -0.799 -0.319 3.122 -0.787 1.397 -0.474 0.130 0.009
C9 0.738 1.033 -0.201 0.636 1.062 -0.205 -1.599 0.728 -1.082 0.094
H10 1.327 -1.437 2.359 1.161 -1.384 2.273 0.299 -2.457 -2.935 0.036
H11 2.630 -0.401 0.464 2.543 -0.498 0.579 -1.588 -2.034 0.829 0.215
H12 1.920 -1.858 -0.470 1.922 -1.836 -0.383 -0.189 1.252 1.792 0.092
H13 -0.875 -1.852 0.148 -0.886 -1.945 0.087 -0.448 -2.297 0.306 0.100
H14 -2.883 -0.541 -0.561 -2.839 -0.580 -0.583 1.090 0.925 0.387 0.002
H15 -2.579 1.856 -0.905 -2.562 1.866 -1.005 0.388 0.612 0.083 0.002
H16 1.513 1.647 -0.102 1.596 1.550 -0.101 4.056 1.551 0.665 0.093

Sum of the work: 2.263 eV. Energy above the relaxed shape: 2.342 eV

CC(=O)[C@H](Br)CCCC#N:

atom x y z x0 y0 z0 Fx Fy Fz work
C1 0.279 -2.337 -1.281 0.289 -2.337 -1.313 -1.389 0.227 -1.692 0.020
C2 -0.630 -1.424 -0.540 -0.602 -1.421 -0.527 2.595 -0.070 1.690 0.047
O3 -1.718 -1.127 -0.872 -1.721 -1.121 -0.874 -2.588 0.582 -0.975 0.007
C4 -0.040 -0.825 0.755 -0.017 -0.829 0.752 1.420 -0.070 -0.053 0.017
Br5 -0.111 -2.267 2.073 -0.120 -2.257 2.092 -0.040 -0.136 0.114 0.001
C6 -0.742 0.381 1.313 -0.762 0.386 1.271 -1.176 -0.117 -2.604 0.066
C7 -0.738 1.589 0.349 -0.757 1.595 0.335 -0.321 -0.604 -0.801 0.007
C8 0.619 2.210 0.059 0.625 2.201 0.064 0.625 0.320 0.890 0.003
C9 1.403 1.390 -0.857 1.439 1.383 -0.837 2.305 -1.964 -1.700 0.031
N10 2.079 0.683 -1.532 2.052 0.713 -1.553 -1.964 1.945 1.725 0.038
H11 0.699 -3.088 -0.692 0.720 -3.098 -0.666 0.543 -1.151 1.134 0.026
H12 1.083 -1.780 -1.711 1.108 -1.745 -1.726 0.563 0.577 -0.244 0.019
H13 -0.304 -2.779 -2.100 -0.276 -2.797 -2.117 0.274 0.028 0.259 0.001
H14 1.058 -0.647 0.637 1.051 -0.665 0.634 -0.929 -0.231 -0.006 0.005
H15 -1.788 0.113 1.432 -1.796 0.094 1.446 -0.111 -0.035 0.254 0.003
H16 -0.342 0.653 2.232 -0.332 0.665 2.234 0.767 0.440 1.697 0.008
H17 -1.227 1.348 -0.632 -1.237 1.339 -0.608 0.372 -0.022 0.948 0.010
H18 -1.351 2.339 0.801 -1.362 2.372 0.802 -0.399 0.582 0.321 0.012
H19 0.511 3.199 -0.387 0.517 3.181 -0.401 -0.087 -0.037 -0.058 0.000
H20 1.207 2.368 1.007 1.178 2.342 0.993 -0.459 -0.268 -0.896 0.016

Sum of the work: 0.337 eV. Energy above the relaxed shape: 0.332 eV

C=C(C)COCc1ccc(N)cc1:

atom x y z x0 y0 z0 Fx Fy Fz work
C1 2.445 1.545 -0.498 2.425 1.527 -0.521 0.676 -2.058 -2.508 0.041
C2 1.866 1.840 0.625 1.853 1.852 0.641 -1.117 1.498 2.751 0.038
C3 1.801 3.267 1.195 1.822 3.251 1.174 0.977 -1.151 -1.748 0.038
C4 1.198 0.813 1.523 1.205 0.801 1.500 0.146 -0.415 -1.755 0.023
O5 -0.131 1.098 1.825 -0.138 1.117 1.835 -0.825 0.530 0.271 0.009
C6 -0.994 1.128 0.685 -0.999 1.139 0.705 -0.070 -0.150 0.839 0.008
C7 -1.113 -0.222 0.039 -1.124 -0.201 0.031 0.016 0.599 -0.225 0.007
C8 -0.810 -0.344 -1.311 -0.810 -0.367 -1.313 -0.414 -2.060 0.805 0.023
C9 -0.913 -1.610 -1.917 -0.924 -1.607 -1.933 0.281 0.786 -1.729 0.013
C10 -1.353 -2.712 -1.228 -1.348 -2.719 -1.207 -0.205 -1.068 0.837 0.012
N11 -1.394 -4.017 -1.783 -1.402 -3.981 -1.803 0.378 1.085 -1.599 0.034
C12 -1.656 -2.555 0.129 -1.656 -2.560 0.148 -0.204 -0.675 0.941 0.011
C13 -1.537 -1.339 0.776 -1.547 -1.318 0.752 0.207 0.310 -1.349 0.018
H14 2.412 0.493 -0.902 2.411 0.506 -0.880 0.094 1.133 0.582 0.014
H15 2.938 2.255 -1.148 2.924 2.267 -1.131 -0.014 0.188 0.192 0.003
H16 0.793 3.568 1.292 0.793 3.583 1.316 -1.066 0.325 0.370 0.007
H17 2.300 3.948 0.511 2.326 3.942 0.502 0.027 0.106 -0.040 0.000
H18 2.313 3.299 2.124 2.304 3.298 2.151 0.234 0.097 0.987 0.012
H19 1.254 -0.154 1.033 1.260 -0.173 1.006 0.094 -0.373 -0.258 0.007
H20 1.697 0.699 2.446 1.723 0.735 2.457 0.616 0.218 1.094 0.018
H21 -0.647 1.886 -0.016 -0.656 1.880 -0.025 -0.002 -0.018 -0.239 0.001
H22 -1.960 1.445 1.094 -1.961 1.466 1.097 0.180 -0.003 -0.106 0.000
H23 -0.464 0.476 -1.870 -0.467 0.485 -1.887 0.320 0.921 -0.552 0.008
H24 -0.674 -1.714 -2.998 -0.670 -1.716 -2.979 -0.115 0.086 0.864 0.008
H25 -1.560 -3.990 -2.800 -1.537 -3.960 -2.800 0.264 -0.041 0.839 0.002
H26 -2.058 -4.637 -1.382 -2.047 -4.617 -1.363 -0.487 -0.227 0.561 0.000
H27 -1.958 -3.430 0.725 -1.978 -3.418 0.725 0.088 0.392 -0.446 0.001
H28 -1.786 -1.225 1.804 -1.783 -1.211 1.803 -0.078 -0.031 0.621 -0.001

Sum of the work: 0.357 eV. Energy above the relaxed shape: 0.355 eV

C#CCc1ccnc(COC)n1:

atom x y z x0 y0 z0 Fx Fy Fz work
C1 -0.147 4.761 0.714 -0.160 4.821 0.674 -1.037 3.264 1.862 0.067
C2 -0.018 3.821 0.012 0.068 3.849 -0.001 1.885 -2.951 -2.695 0.057
C3 0.385 2.655 -0.870 0.340 2.667 -0.811 -3.290 0.456 2.770 0.158
C4 -0.089 1.379 -0.201 -0.078 1.360 -0.183 -0.129 -2.334 -0.687 0.015
C5 -0.728 1.222 1.036 -0.713 1.264 1.049 0.307 0.431 -0.426 0.009
C6 -1.074 -0.063 1.513 -1.028 -0.012 1.485 2.105 1.057 -3.650 0.126
N7 -0.765 -1.122 0.759 -0.757 -1.110 0.775 -0.094 0.676 1.069 0.012
C8 -0.121 -0.861 -0.395 -0.157 -0.906 -0.394 -1.992 -2.770 0.105 0.098
C9 0.060 -2.091 -1.244 0.161 -2.089 -1.284 5.051 0.798 -1.045 0.277
O10 -0.206 -3.327 -0.754 -0.252 -3.330 -0.797 -3.507 0.150 -2.354 0.131
C11 0.572 -3.840 0.155 0.606 -3.838 0.205 3.776 -2.661 5.158 0.190
N12 0.189 0.248 -0.975 0.203 0.275 -0.905 0.129 3.002 1.239 0.085
H13 -0.421 5.691 1.213 -0.357 5.684 1.260 0.364 -0.974 -0.277 0.009
H14 -0.165 2.732 -1.786 -0.169 2.751 -1.773 0.127 0.037 -0.713 -0.005
H15 1.400 2.471 -0.992 1.405 2.604 -1.035 1.871 0.538 -0.457 0.050
H16 -0.924 2.122 1.587 -0.943 2.142 1.632 -0.179 0.075 0.334 0.010
H17 -1.524 -0.179 2.424 -1.515 -0.167 2.439 -1.175 -0.518 2.082 0.007
H18 -0.353 -1.936 -2.239 -0.350 -1.928 -2.233 -0.356 -0.205 0.208 -0.001
H19 1.260 -2.089 -1.423 1.238 -2.075 -1.490 -2.173 0.198 -0.051 0.027
H20 0.185 -4.842 0.565 0.213 -4.809 0.491 0.290 1.266 -1.189 0.069
H21 0.632 -3.262 1.128 0.626 -3.188 1.079 -0.087 -0.043 -1.032 0.024
H22 1.704 -4.040 -0.104 1.621 -3.962 -0.185 -1.887 0.507 -0.251 0.108

Sum of the work: 1.526 eV. Energy above the relaxed shape: 1.533 eV

C#CC[C@H]1NC(=O)[C@@H]1c1ccccc1:

atom x y z x0 y0 z0 Fx Fy Fz work
C1 -0.452 -3.420 1.314 -0.452 -3.420 1.314 0.034 -0.002 -0.109 0.000
C2 -0.014 -3.083 0.242 -0.014 -3.083 0.242 -0.026 -0.044 0.048 0.000
C3 0.509 -2.631 -1.044 0.509 -2.631 -1.044 0.001 0.023 0.040 0.000
C4 0.870 -1.151 -1.019 0.870 -1.151 -1.019 -0.015 -0.058 0.083 0.000
N5 1.220 -0.610 -2.332 1.220 -0.610 -2.332 -0.083 0.062 -0.003 0.000
C6 0.238 0.343 -2.353 0.238 0.343 -2.353 0.097 0.133 -0.078 0.000
O7 -0.038 1.210 -3.139 -0.038 1.210 -3.139 -0.010 -0.053 0.056 0.000
C8 -0.313 -0.140 -0.996 -0.313 -0.140 -0.996 0.094 -0.310 0.559 0.000
C9 -0.356 0.874 0.112 -0.356 0.874 0.112 -1.171 3.289 -6.146 0.000
C10 -0.619 2.214 -0.165 -0.619 2.214 -0.165 -0.291 0.900 -1.366 0.000
C11 -0.678 3.143 0.870 -0.678 3.143 0.870 -0.036 0.176 -0.039 0.000
C12 -0.477 2.744 2.186 -0.477 2.744 2.186 -0.141 1.332 0.910 0.000
C13 -0.215 1.406 2.466 -0.215 1.406 2.466 -0.567 5.872 4.562 0.000
C14 -0.215 0.788 1.368 -0.157 0.476 1.434 2.767 -14.679 2.615 2.456
H15 -0.844 -3.730 2.249 -0.844 -3.730 2.249 -0.003 0.006 0.030 0.000
H16 1.392 -3.218 -1.305 1.392 -3.218 -1.305 -0.008 0.012 -0.007 0.000
H17 -0.234 -2.798 -1.825 -0.234 -2.798 -1.825 -0.002 0.000 -0.011 0.000
H18 1.615 -0.944 -0.252 1.615 -0.944 -0.252 -0.008 0.004 0.034 0.000
H19 2.025 -0.735 -2.922 2.025 -0.735 -2.922 -0.007 -0.002 -0.012 0.000
H20 -1.277 -0.644 -1.109 -1.277 -0.644 -1.109 0.016 0.041 0.045 0.000
H21 -0.771 2.527 -1.188 -0.771 2.527 -1.188 -0.048 0.209 -0.054 0.000
H22 -0.880 4.182 0.645 -0.880 4.182 0.645 0.009 -0.050 0.008 0.000
H23 -0.522 3.467 2.987 -0.522 3.467 2.987 -0.041 0.222 -0.022 0.000
H24 -0.059 1.085 3.486 -0.059 1.085 3.486 0.035 -0.412 -0.399 0.000
H25 0.036 -0.566 1.658 0.036 -0.566 1.658 -0.594 3.329 -0.742 0.000

Sum of the work: 2.456 eV. Energy above the relaxed shape: 2.865 eV